**Computed isomers (gas phase, 298.15 K, from a machine-learned potential, ±0.014 eV)**

C17H30O2

| isomer | enthalpy above the lowest of these (eV) |
| --- | --- |
| CO[C@H]1CC[C@]2(OC3CCCCCC3)CCCC[C@@H]12 | 0.247 |
| CO[C@H]1CC[C@]2(OC3CCCCCC3)CCCC[C@H]12 | 0.030 |
| CO[C@H]1CC[C@@]2(OC3CCCCCC3)CCCC[C@H]12 | 0.007 |
| CO[C@H]1CC[C@@]2(OC3CCCCCC3)CCCC[C@@H]12 | 0.000 |

C17H23F2N3O

| isomer | enthalpy above the lowest of these (eV) |
| --- | --- |
| O=C(N[C@H]1C[C@H](C(F)F)CCc2ncncc21)C1CCCCC1 | 0.066 |
| O=C(N[C@H]1C[C@@H](C(F)F)CCc2ncncc21)C1CCCCC1 | 0.000 |

C2H2N4O2

| isomer | enthalpy above the lowest of these (eV) |
| --- | --- |
| O=[N+]([O-])c1c[nH]nn1 | 2.943 |
| O=[N+]([O-])c1cn[nH]n1 | 2.817 |
| O=[N+]([O-])c1nc[nH]n1 | 2.317 |
| NC(=O)c1nnno1 | 0.650 |
| O=C(O)n1ncnn1 | 0.000 |